## Geometry, calculated (gas phase, Å, at the energy minimum)

39
C16H22Si
H -1.1915 -4.0230 0.9156
C -1.4195 -1.4848 -2.1813
C 0.5772 -1.4012 0.1528
H -0.6976 -4.3120 -0.7531
H -2.4176 -1.2535 1.6893
H 2.6279 -1.8669 -0.4090
H -1.2904 -0.4166 -2.3601
C 0.2904 3.2476 2.0200
C 0.5942 2.3714 0.9494
H -0.7179 -2.0222 -2.8208
H -2.4281 -1.7574 -2.4968
C 1.1953 0.6478 -1.1436
H 1.9076 3.6446 -2.6484
C 0.0142 0.5046 2.3974
H -0.1038 -0.5541 2.5706
Si -1.1803 -1.8980 -0.3739
H -2.3963 -4.0521 -0.3693
H -3.4666 -1.2574 0.2733
C -1.3797 -3.7416 -0.1219
H -2.3554 0.0867 0.5490
C 1.3429 2.0438 -1.3317
H 1.1402 3.9560 -0.4095
C 1.8261 2.5599 -2.6558
C 1.0387 2.8835 -0.2946
C 1.6171 -2.2068 -0.6381
H 2.8049 2.1459 -2.8989
H 1.1443 2.2744 -3.4573
H 0.4043 4.3125 1.8629
C -2.4690 -0.9948 0.6311
C -0.1346 2.7655 3.2303
H 1.5484 -3.2647 -0.3864
H 1.4378 0.0006 -1.9769
C 0.7600 0.0908 0.0375
H -0.6026 0.9930 4.3742
H -0.3629 3.4455 4.0389
H 0.6831 -1.6884 1.2012
H 1.4779 -2.1229 -1.7159
C -0.2707 1.3758 3.4192
C 0.4523 0.9687 1.1306
SMILES: Cc1cc([C@H](C)[Si](C)(C)C)c2ccccc2c1

42
C19H21OP
C 1.7965 4.5101 1.6726
H -2.1287 -0.5261 2.2391
H 2.5950 5.1451 1.3378
C 2.3023 2.0432 1.1227
C 0.2877 -2.7231 0.2728
H 0.1007 -1.0599 -4.6003
H 2.2828 -0.0561 0.8689
C -0.1468 -1.4329 0.5489
C -0.9068 -1.2149 -1.7452
H 0.6268 0.3438 -3.6489
C 0.1253 -3.2882 -0.9948
C 1.5730 3.1615 1.6299
C -0.7443 -0.6844 -0.4683
C -0.1500 4.1856 2.6379
C 0.5708 -4.6986 -1.2626
C -0.0049 -0.8550 1.9449
H -1.0328 4.5414 3.1347
C 0.2959 2.9478 2.2634
C 1.7553 0.8070 1.2552
C -1.3030 -1.0469 2.7247
H 3.2619 2.1790 0.6440
P -1.6875 -0.3095 -3.1277
C 0.4748 0.5791 1.8890
O 0.7560 5.1295 2.2813
H 0.7609 -3.3040 1.0572
C -1.7873 1.3928 -2.4526
H 1.5340 -4.9010 -0.7962
H -2.5635 1.4553 -1.6912
H -1.5559 -2.1051 2.7622
H -1.1969 1.4786 2.8623
H -1.2095 -0.6775 3.7457
H -1.0610 0.3270 -0.2491
C -0.4767 -2.5260 -1.9880
H -0.8402 1.7338 -2.0320
H -0.1470 -5.4138 -0.8588
C -0.2055 -0.0949 -4.2001
H 0.6620 -4.8851 -2.3309
H -0.6135 -2.9593 -2.9730
H 0.7768 -1.4328 2.4489
H -2.0706 2.0561 -3.2694
C -0.2398 1.6278 2.3832
H -0.4664 0.5511 -5.0384
SMILES: Cc1cc([C@H](C)c2ccc3cocc3c2)cc(P(C)C)c1